Electron affinities of radicals (calculated, isolated molecules, 298.15 K, ±2 kJ/mol):

radical	anion	electron affinity (kJ/mol)
[O]CC=CF	[O-]CC=CF	209
[CH2]S(=O)(=O)c1cc(N)ccn1	[CH2-]S(=O)(=O)c1cc(N)ccn1	219
CS(=O)(=O)c1cc([NH])ccn1	CS(=O)(=O)c1cc([NH-])ccn1	281
CC(C)c1nccc(C([O])=O)n1	CC(C)c1nccc(C(=O)[O-])n1	373